Computed bonds broken and formed (gas phase, 298.15 K, bond dissociation enthalpies in kJ/mol, machine-learned potential, ±2 kJ/mol):

CC(C=O)CC=O + ClCl (chlorine) → O=CCC(Cl)C=O + CCl (chloromethane): ΔH -77.3 kJ/mol
  broken: C-C in CC(C=O)CC=O 338.4, Cl-Cl in ClCl (chlorine) 242.0
  formed: C-Cl in O=CCC(Cl)C=O 308.0, C-Cl in CCl (chloromethane) 349.7

COC(=O)c1cocc1N + OO (hydrogen peroxide) → COC(=O)c1cocc1O + NO (hydroxylamine): ΔH -89.9 kJ/mol
  broken: C-N in COC(=O)c1cocc1N 465.0, O-O in OO (hydrogen peroxide) 209.5
  formed: C-O in COC(=O)c1cocc1O 498.5, N-O in NO (hydroxylamine) 265.9